Conformers, calculated (gas phase, atoms numbered as in the SMILES, hydrogens last, ±0.1 kcal/mol)

CC(=O)CC(=O)/C=C\C(F)(F)F

conformer  shape                                                                    relative energy (kcal/mol)
1          C1-C2-C4-C5 170°; C2-C4-C5-O6 122°; C4-C5-C7-C8 -49°; C7-C8-C9-F10 -42°  0.00
2          C1-C2-C4-C5 -94°; C2-C4-C5-O6 98°; C4-C5-C7-C8 -148°; C7-C8-C9-F10 159°  0.33
3          C1-C2-C4-C5 72°; C2-C4-C5-O6 6°; C4-C5-C7-C8 78°; C7-C8-C9-F10 12°       0.79
4          C1-C2-C4-C5 -88°; C2-C4-C5-O6 114°; C4-C5-C7-C8 153°; C7-C8-C9-F10 78°   0.86

OCC[C@H]1C=C[C@@H](Br)C=C1

conformer  shape                                                   relative energy (kcal/mol)
1          H11-O1-C2-C3 91°; O1-C2-C3-C4 -72°; C2-C3-C4-C5 -61°    0.00
2          H11-O1-C2-C3 177°; O1-C2-C3-C4 56°; C2-C3-C4-C5 61°     1.22
3          H11-O1-C2-C3 180°; O1-C2-C3-C4 -180°; C2-C3-C4-C5 -63°  1.23
4          H11-O1-C2-C3 -61°; O1-C2-C3-C4 -67°; C2-C3-C4-C5 68°    2.18

O=S(=O)(Nc1ccccc1)[C@@]12CCCC[C@@H]1[C@@H]1CCC[C@@H]1O2

conformer  shape                                                                                                                  relative energy (kcal/mol)
1          O1-S2-N4-C5 46°; S2-N4-C5-C6 -54°; O1-S2-C11-C12 -51°                                                                  0.00
2          O1-S2-N4-C5 47°; S2-N4-C5-C6 127°; O1-S2-C11-C12 -50°                                                                  0.10
3          O1-S2-N4-C5 173°; S2-N4-C5-C6 132°; O1-S2-C11-C12 173°; S2 on C11 equatorial; O22 on C11 axial; C17 on C16 equatorial  0.24
4          O1-S2-N4-C5 174°; S2-N4-C5-C6 -55°; O1-S2-C11-C12 179°                                                                 0.76
5          O1-S2-N4-C5 -180°; S2-N4-C5-C6 57°; O1-S2-C11-C12 -48°                                                                 1.11

O=S(=O)(Nc1ccccc1)[C@@]12CCCC[C@@H]1[C@H]1CCC[C@@H]1O2

conformer  shape                                                                                                              relative energy (kcal/mol)
1          O1-S2-N4-C5 176°; S2-N4-C5-C6 126°; O1-S2-C11-C12 -180°; S2 on C11 axial; O22 on C11 equatorial; C17 on C16 axial  0.00
2          O1-S2-N4-C5 -172°; S2-N4-C5-C6 -142°; O1-S2-C11-C12 49°; S2 on C11 axial; O22 on C11 equatorial; C17 on C16 axial  0.72
3          O1-S2-N4-C5 16°; S2-N4-C5-C6 34°; O1-S2-C11-C12 54°                                                                1.37
4          O1-S2-N4-C5 178°; S2-N4-C5-C6 51°; O1-S2-C11-C12 -55°                                                              1.52
5          O1-S2-N4-C5 -11°; S2-N4-C5-C6 -46°; O1-S2-C11-C12 170°                                                             1.69